Enthalpies of homolysis (computed, gas phase, 298.15 K, some bonds left out, from a machine-learned potential, ±2 kJ/mol)

COC1CCCC(S)C1

bond: radicals formed | enthalpy of homolysis (kJ/mol)
- C-O: methyl radical, [CH3] + [O]C1CCCC(S)C1 | 351.5
- C-O: methoxy radical, C[O] + SC1C[CH]CCC1 | 361.9
- C-S: COC1C[CH]CCC1 + sulfanyl radical, [SH] | 313.4
- C-H: [CH2]OC1CCCC(S)C1 + hydrogen atom, [H] | 400.3
- C-H: CO[C]1CCCC(S)C1 + hydrogen atom, [H] | 400.6
- C-H: COC1[CH]CCC(S)C1 + hydrogen atom, [H] | 416.7
- C-H: COC1C[CH]CC(S)C1 + hydrogen atom, [H] | 415.0
- C-H: COC1CC[CH]C(S)C1 + hydrogen atom, [H] | 416.7
- C-H: COC1CCC[C](S)C1 + hydrogen atom, [H] | 390.4
- S-H: COC1CCCC([S])C1 + hydrogen atom, [H] | 366.7
- C-H: COC1[CH]C(S)CCC1 + hydrogen atom, [H] | 418.4

COOC1CCCCC1

- C-O: methyl radical, [CH3] + [O]OC1CCCCC1 | 276.5
- O-O: methoxy radical, C[O] + [O]C1CCCCC1 | 163.2
- C-O: CO[O] + [CH]1CCCCC1 | 295.8
- C-H: COOC1[CH]CCCC1 + hydrogen atom, [H] | 419.0
- C-H: COOC1C[CH]CCC1 + hydrogen atom, [H] | 414.2
- C-H: COOC1CC[CH]CC1 + hydrogen atom, [H] | 415.4

CSC1CCCC(C)C1

- C-S: methyl radical, [CH3] + CC1CCCC([S])C1 | 308.0
- C-S: C[S] + CC1C[CH]CCC1 | 304.1
- C-C: CSC1C[CH]CCC1 + methyl radical, [CH3] | 373.6
- C-H: [CH2]SC1CCCC(C)C1 + hydrogen atom, [H] | 389.8
- C-H: CS[C]1CCCC(C)C1 + hydrogen atom, [H] | 386.9
- C-H: CSC1[CH]CCC(C)C1 + hydrogen atom, [H] | 410.9
- C-H: CSC1C[CH]CC(C)C1 + hydrogen atom, [H] | 413.8
- C-H: CSC1CC[CH]C(C)C1 + hydrogen atom, [H] | 416.0
- C-H: CSC1CCC[C](C)C1 + hydrogen atom, [H] | 406.6
- C-H: [CH2]C1CCCC(SC)C1 + hydrogen atom, [H] | 426.0
- C-H: CSC1[CH]C(C)CCC1 + hydrogen atom, [H] | 412.3

FC1CCCC(S)C1

- C-F: fluorine atom, [F] + SC1C[CH]CCC1 | 481.1
- C-S: FC1C[CH]CCC1 + sulfanyl radical, [SH] | 311.8
- C-H: F[C]1CCCC(S)C1 + hydrogen atom, [H] | 412.6
- C-H: FC1[CH]CCC(S)C1 + hydrogen atom, [H] | 419.4
- C-H: FC1C[CH]CC(S)C1 + hydrogen atom, [H] | 415.9
- C-H: FC1CC[CH]C(S)C1 + hydrogen atom, [H] | 415.1
- C-H: FC1CCC[C](S)C1 + hydrogen atom, [H] | 390.3
- S-H: FC1CCCC([S])C1 + hydrogen atom, [H] | 366.8
- C-H: FC1[CH]C(S)CCC1 + hydrogen atom, [H] | 421.1

N#CC1CCCC(F)C1

- C-C: [C]#N + FC1C[CH]CCC1 | 501.2
- C-F: N#CC1C[CH]CCC1 + fluorine atom, [F] | 480.9
- C-H: N#C[C]1CCCC(F)C1 + hydrogen atom, [H] | 381.2
- C-H: N#CC1[CH]CCC(F)C1 + hydrogen atom, [H] | 420.1
- C-H: N#CC1C[CH]CC(F)C1 + hydrogen atom, [H] | 417.0
- C-H: N#CC1CC[CH]C(F)C1 + hydrogen atom, [H] | 420.4
- C-H: N#CC1CCC[C](F)C1 + hydrogen atom, [H] | 414.4
- C-H: N#CC1[CH]C(F)CCC1 + hydrogen atom, [H] | 425.5

N#CC1CCCC(S)C1

- C-C: [C]#N + SC1C[CH]CCC1 | 500.7
- C-S: N#CC1C[CH]CCC1 + sulfanyl radical, [SH] | 311.1
- C-H: N#C[C]1CCCC(S)C1 + hydrogen atom, [H] | 378.6
- C-H: N#CC1[CH]CCC(S)C1 + hydrogen atom, [H] | 420.2
- C-H: N#CC1C[CH]CC(S)C1 + hydrogen atom, [H] | 415.4
- C-H: N#CC1CC[CH]C(S)C1 + hydrogen atom, [H] | 414.5
- C-H: N#CC1CCC[C](S)C1 + hydrogen atom, [H] | 389.7
- S-H: N#CC1CCCC([S])C1 + hydrogen atom, [H] | 366.5
- C-H: N#CC1[CH]C(S)CCC1 + hydrogen atom, [H] | 422.5

NC1CCCC(Br)C1

- C-N: amino radical, [NH2] + BrC1C[CH]CCC1 | 361.4
- C-Br: NC1C[CH]CCC1 + bromine atom, [Br] | 300.7
- N-H: [NH]C1CCCC(Br)C1 + hydrogen atom, [H] | 421.0
- C-H: N[C]1CCCC(Br)C1 + hydrogen atom, [H] | 380.2
- C-H: NC1[CH]CCC(Br)C1 + hydrogen atom, [H] | 417.6
- C-H: NC1C[CH]CC(Br)C1 + hydrogen atom, [H] | 414.3
- C-H: NC1CC[CH]C(Br)C1 + hydrogen atom, [H] | 401.8
- C-H: NC1CCC[C](Br)C1 + hydrogen atom, [H] | 407.5
- C-H: NC1[CH]C(Br)CCC1 + hydrogen atom, [H] | 405.3

NC1CCCC(C=O)C1

- C-N: amino radical, [NH2] + O=CC1C[CH]CCC1 | 362.2
- C-C: NC1C[CH]CCC1 + formyl radical, [CH]=O | 345.7
- N-H: [NH]C1CCCC(C=O)C1 + hydrogen atom, [H] | 420.8
- C-H: N[C]1CCCC(C=O)C1 + hydrogen atom, [H] | 380.3
- C-H: NC1[CH]CCC(C=O)C1 + hydrogen atom, [H] | 417.1
- C-H: NC1C[CH]CC(C=O)C1 + hydrogen atom, [H] | 414.0
- C-H: NC1CC[CH]C(C=O)C1 + hydrogen atom, [H] | 416.2
- C-H: NC1CCC[C](C=O)C1 + hydrogen atom, [H] | 361.3
- C-H: NC1CCCC([C]=O)C1 + hydrogen atom, [H] | 372.8
- C-H: NC1[CH]C(C=O)CCC1 + hydrogen atom, [H] | 420.9